Calculated proton affinities (gas phase, 298.15 K, ±0.018 eV)

CC(CO)=NO

| ion formed | atom | proton affinity (eV) |
| --- | --- | --- |
| CC(CO)=[NH+]O | N | 9.188 |
| CC(CO)=N[OH2+] | O | 8.330 |

CC(CP(C)C)=NO

| ion formed | atom | proton affinity (eV) |
| --- | --- | --- |
| CC(C[PH+](C)C)=NO | P | 10.014 |
| CC(CP(C)C)=[NH+]O | N | 9.430 |

CC(Cl)=NO

| ion formed | atom | proton affinity (eV) |
| --- | --- | --- |
| CC(Cl)=[NH+]O | N | 8.543 |
| CC(Cl)=N[OH2+] | O | 7.550 |

CC(F)=NO

| ion formed | atom | proton affinity (eV) |
| --- | --- | --- |
| CC(F)=[NH+]O | N | 8.469 |
| CC(F)=N[OH2+] | O | 7.478 |